Calculated bond dissociation enthalpies (isolated molecules, 298.15 K, from a machine-learned potential, ±2 kJ/mol)

CSc1ccccc1S(C)(=O)=O

bond	radicals formed	bond dissociation enthalpy (kJ/mol)
C-S	[CH3] + CS(=O)(=O)c1ccccc1[S]	293
C-S	C[S] + CS(=O)(=O)c1[c]cccc1	361
C-S	CSc1[c]cccc1 + C[S](=O)=O	338
C-S	CSc1ccccc1[S](=O)=O + [CH3]	301
C-H	[CH2]Sc1ccccc1S(C)(=O)=O + [H]	394
C-H	CSc1[c]cccc1S(C)(=O)=O + [H]	467
C-H	CSc1c[c]ccc1S(C)(=O)=O + [H]	472
C-H	CSc1cc[c]cc1S(C)(=O)=O + [H]	475
C-H	CSc1ccc[c]c1S(C)(=O)=O + [H]	480
C-H	[CH2]S(=O)(=O)c1ccccc1SC + [H]	434

Cc1ccccc1-c1ccccc1

bond	radicals formed	bond dissociation enthalpy (kJ/mol)
C-C	[CH3] + [c]1ccccc1-c1ccccc1	423
C-C	Cc1[c]cccc1 + [c]1ccccc1	485
C-H	[CH2]c1ccccc1-c1ccccc1 + [H]	372
C-H	Cc1[c]cccc1-c1ccccc1 + [H]	468
C-H	Cc1c[c]ccc1-c1ccccc1 + [H]	471
C-H	Cc1cc[c]cc1-c1ccccc1 + [H]	472
C-H	Cc1ccc[c]c1-c1ccccc1 + [H]	469
C-H	Cc1ccccc1-c1[c]cccc1 + [H]	473
C-H	Cc1ccccc1-c1c[c]ccc1 + [H]	471
C-H	Cc1ccccc1-c1cc[c]cc1 + [H]	472

Cc1ccccc1Br

bond	radicals formed	bond dissociation enthalpy (kJ/mol)
C-C	[CH3] + Brc1[c]cccc1	441
C-Br	Cc1[c]cccc1 + [Br]	346
C-H	[CH2]c1ccccc1Br + [H]	378
C-H	Cc1[c]cccc1Br + [H]	471
C-H	Cc1c[c]ccc1Br + [H]	473
C-H	Cc1cc[c]cc1Br + [H]	473
C-H	Cc1ccc[c]c1Br + [H]	476